Calculated positions (Å), a relaxed molecule. Atoms in no particular order

atom x y z
H1 -0.273 0.622 3.494
C2 -0.711 0.617 -1.697
H3 0.091 -1.574 -3.339
H4 -1.802 2.029 -0.597
C5 1.298 -2.683 -0.601
C6 -0.012 1.621 3.152
H7 -0.282 2.334 3.928
S8 -0.311 -2.028 -1.045
H9 -1.811 1.930 1.979
H10 1.694 -2.087 0.218
H11 -0.489 2.959 1.510
C12 -1.040 1.261 -0.568
C13 0.333 -0.445 -1.828
O14 0.611 -0.762 -3.149
H15 1.143 -3.713 -0.289
H16 1.940 -2.643 -1.479
C17 -0.388 0.999 0.731
H18 1.067 1.648 3.017
O19 0.387 0.069 0.887
C20 -0.725 1.948 1.855
H21 1.241 -0.183 -1.290
H22 -1.218 0.862 -2.623
O23 -0.741 -2.785 -2.264

Bonds of each atom but hydrogen, with their lengths:
C2: C12 1.341, C13 1.495, H22 1.084
C5: S8 1.793, H10 1.088, H15 1.087, H16 1.088
C6: H1 1.088, H7 1.088, H18 1.088, C20 1.516
S8: C5 1.793, C13 1.880, O23 1.498
C12: C2 1.341, H4 1.082, C17 1.477
C13: C2 1.495, S8 1.880, O14 1.387, H21 1.087
O14: H3 0.983, C13 1.387
C17: C12 1.477, O19 1.221, C20 1.509
O19: C17 1.221
C20: C6 1.516, H9 1.093, H11 1.094, C17 1.509
O23: S8 1.498

Double bonds: C2=C12, S8=O23, C17=O19

SMILES: CCC(=O)/C=C\[C@H](O)[S@](C)=O

Atoms in the order of the SMILES: C6, C20, C17, O19, C12, C2, C13, O14, S8, C5, O23